# Reaction enthalpies from bond strengths (calculated, isolated molecules, 298.15 K, bond dissociation enthalpies in kcal/mol, ±0.6 kcal/mol)

CC(C)C(N)(O)CS(C)(=O)=O + O → NO + CC(C)C(O)CS(C)(=O)=O
Broken: N-C in CC(C)C(N)(O)CS(C)(=O)=O 84.8, O-H in O 118.6
Formed: N-O in NO 63.6, C-H in CC(C)C(O)CS(C)(=O)=O 91.7
ΔH = 203.4 - 155.3 = 48.1 kcal/mol

CC(C)C(N)(O)Cc1ccc(C#N)cc1 + C → Cc1ccc(C#N)cc1 + CC(C)C(C)(N)O
Broken: C-C in CC(C)C(N)(O)Cc1ccc(C#N)cc1 104.7, C-H in C 104.7
Formed: C-C in Cc1ccc(C#N)cc1 104.2, C-H in CC(C)C(C)(N)O 102.0
ΔH = 209.4 - 206.2 = 3.2 kcal/mol